**Calculated enthalpies of isomers (gas phase, 298.15 K)**

C7H13OPS (±0.2 kcal/mol):

isomer: relative enthalpy (kcal/mol)
CP(C)C1=C[C@H]([S@](C)=O)C1: 0.0
CP(C)C1=C[C@H]([S@@](C)=O)C1: 0.4

C14H14O (±0.2 kcal/mol):

C#CC/C=C/C(=O)CCc1ccccc1: 0.0
C#CC/C=C\C(=O)CCc1ccccc1: 1.9

C9H9FN4O4 (±0.3 kcal/mol):

CC(=O)[C@H]1[C@H](Oc2nnon2)[C@@H]2N[C@]2(F)[C@@H]1C=O: 0.0
CC(=O)[C@H]1[C@H](Oc2nnon2)[C@@H]2N[C@]2(F)[C@H]1C=O: 0.8

C8H15FO2S (±0.2 kcal/mol):

CO[C@H](CO)[C@@H]1SCC[C@]1(C)F: 0.0
CO[C@H](CO)[C@H]1SCC[C@@]1(C)F: 1.0
CO[C@H](CO)[C@H]1SCC[C@]1(C)F: 1.1
CO[C@H](CO)[C@@H]1SCC[C@@]1(C)F: 2.0

C14H19N4OPS (±0.3 kcal/mol):

CP(C)[C@]1(C)C[C@H](/N=C(/C#N)n2cccn2)[C@H]2OCS[C@H]21: 0.0
CP(C)[C@]1(C)C[C@H](/N=C(\C#N)n2cccn2)[C@@H]2OCS[C@H]21: 6.1
CP(C)[C@]1(C)C[C@H](/N=C(\C#N)n2cccn2)[C@H]2OCS[C@@H]21: 6.2
CP(C)[C@]1(C)C[C@H](/N=C(/C#N)n2cccn2)[C@@H]2OCS[C@H]21: 10.0

C14H27N4OP (±0.3 kcal/mol):

CC(=O)N[C@]1(C#N)CC[C@H](CN)C[C@H]([P@](C)CCN)C1: 0.0
CC(=O)N[C@]1(C#N)CC[C@H](CN)C[C@H]([P@@](C)CCN)C1: 0.4
CC(=O)N[C@]1(C#N)CC[C@H](CN)C[C@@H]([P@](C)CCN)C1: 0.7
CC(=O)N[C@]1(C#N)CC[C@H](CN)C[C@@H]([P@@](C)CCN)C1: 0.9

C10H15N3O3S3 (±0.3 kcal/mol):

CC(=O)[C@H](c1nncs1)[C@H]1CC[C@@H](S(N)(=O)=O)SC1: 0.0
CC(=O)[C@H](c1nncs1)[C@@H]1CC[C@H](S(N)(=O)=O)SC1: 0.4
CC(=O)[C@H](c1nncs1)[C@@H]1CC[C@@H](S(N)(=O)=O)SC1: 1.7
CC(=O)[C@H](c1nncs1)[C@H]1CC[C@H](S(N)(=O)=O)SC1: 1.8

C10H12ClNO2 (±0.6 kcal/mol):

COC(=O)c1cccc(NCCCl)c1: 0.0
COC(=O)c1ccc(Cl)cc1N(C)C: 12.8